Computed conformers (isolated molecules, atoms numbered as in the SMILES, hydrogens last, from a machine-learned potential, ±0.4 kJ/mol)

CO/C=C\C=C/[SiH3]

{"conformer": "1", "shape": "C1-O2-C3-C4 -175°; C3-C4-C5-C6 -178°", "relative_energy_kj_per_mol": 0.00}
{"conformer": "2", "shape": "C1-O2-C3-C4 168°; C3-C4-C5-C6 -36°", "relative_energy_kj_per_mol": 6.94}
{"conformer": "3", "shape": "C1-O2-C3-C4 -1°; C3-C4-C5-C6 179°", "relative_energy_kj_per_mol": 12.19}
{"conformer": "4", "shape": "C1-O2-C3-C4 34°; C3-C4-C5-C6 49°", "relative_energy_kj_per_mol": 22.26}

CO/C=C\C=C\[SiH3]

{"conformer": "1", "shape": "C1-O2-C3-C4 169°; C3-C4-C5-C6 -179°", "relative_energy_kj_per_mol": 0.00}
{"conformer": "2", "shape": "C1-O2-C3-C4 -176°; C3-C4-C5-C6 -1°", "relative_energy_kj_per_mol": 8.30}
{"conformer": "3", "shape": "C1-O2-C3-C4 0°; C3-C4-C5-C6 -180°", "relative_energy_kj_per_mol": 10.89}
{"conformer": "4", "shape": "C1-O2-C3-C4 -24°; C3-C4-C5-C6 -44°", "relative_energy_kj_per_mol": 24.84}

CO/C=C/C=C\c1ccc(C#N)cc1

{"conformer": "1", "shape": "C1-O2-C3-C4 0°; C3-C4-C5-C6 -178°; C5-C6-C7-C8 -142°", "relative_energy_kj_per_mol": 0.00}
{"conformer": "2", "shape": "C1-O2-C3-C4 178°; C3-C4-C5-C6 178°; C5-C6-C7-C8 -38°", "relative_energy_kj_per_mol": 8.59}
{"conformer": "3", "shape": "C1-O2-C3-C4 -172°; C3-C4-C5-C6 177°; C5-C6-C7-C8 -38°", "relative_energy_kj_per_mol": 8.60}
{"conformer": "4", "shape": "C1-O2-C3-C4 -1°; C3-C4-C5-C6 -41°; C5-C6-C7-C8 -44°", "relative_energy_kj_per_mol": 17.56}
{"conformer": "5", "shape": "C1-O2-C3-C4 -177°; C3-C4-C5-C6 -37°; C5-C6-C7-C8 136°", "relative_energy_kj_per_mol": 24.14}

CO/C=C\C=C/c1ccc(C#N)cc1

{"conformer": "1", "shape": "C1-O2-C3-C4 -173°; C3-C4-C5-C6 -174°; C5-C6-C7-C8 -144°", "relative_energy_kj_per_mol": 0.00}
{"conformer": "2", "shape": "C1-O2-C3-C4 171°; C3-C4-C5-C6 -39°; C5-C6-C7-C8 -29°", "relative_energy_kj_per_mol": 12.37}
{"conformer": "3", "shape": "C1-O2-C3-C4 1°; C3-C4-C5-C6 171°; C5-C6-C7-C8 144°", "relative_energy_kj_per_mol": 13.60}

CO/C=C\C=C\c1ccc(C#N)cc1

{"conformer": "1", "shape": "C1-O2-C3-C4 179°; C3-C4-C5-C6 -179°; C5-C6-C7-C8 -180°", "relative_energy_kj_per_mol": 0.00}
{"conformer": "2", "shape": "C1-O2-C3-C4 -178°; C3-C4-C5-C6 -1°; C5-C6-C7-C8 -3°", "relative_energy_kj_per_mol": 8.38}
{"conformer": "3", "shape": "C1-O2-C3-C4 0°; C3-C4-C5-C6 -180°; C5-C6-C7-C8 1°", "relative_energy_kj_per_mol": 13.20}
{"conformer": "4", "shape": "C1-O2-C3-C4 -27°; C3-C4-C5-C6 -42°; C5-C6-C7-C8 164°", "relative_energy_kj_per_mol": 27.46}

CO/C=C/C=C\c1ccc(C)cc1

{"conformer": "1", "shape": "C1-O2-C3-C4 0°; C3-C4-C5-C6 178°; C5-C6-C7-C8 -42°", "relative_energy_kj_per_mol": 0.00}
{"conformer": "2", "shape": "C1-O2-C3-C4 178°; C3-C4-C5-C6 177°; C5-C6-C7-C8 -39°", "relative_energy_kj_per_mol": 9.26}
{"conformer": "3", "shape": "C1-O2-C3-C4 1°; C3-C4-C5-C6 40°; C5-C6-C7-C8 -139°", "relative_energy_kj_per_mol": 17.86}
{"conformer": "4", "shape": "C1-O2-C3-C4 -177°; C3-C4-C5-C6 37°; C5-C6-C7-C8 -137°", "relative_energy_kj_per_mol": 24.40}
{"conformer": "5", "shape": "C1-O2-C3-C4 176°; C3-C4-C5-C6 34°; C5-C6-C7-C8 -133°", "relative_energy_kj_per_mol": 24.68}